## Calculated enthalpies of isomers of C9H18FNS (isolated molecules, 298.15 K, from a machine-learned potential, ±0.2 kcal/mol)

isomer: enthalpy above the lowest of these (kcal/mol)
CS[C@@H]1C[C@@H](N)C[C@@]1(F)C(C)C: 0.0
CS[C@@H]1C[C@H](N)C[C@]1(F)C(C)C: 0.1
CS[C@@H]1C[C@@H](N)C[C@]1(F)C(C)C: 0.3
CS[C@@H]1C[C@H](N)C[C@@]1(F)C(C)C: 0.8